## Computed enthalpies of isomers (gas phase, 298.15 K)

### C7H13ClO (±0.19 kcal/mol)

| isomer | ΔH relative to the lowest isomer listed (kcal/mol) |
| --- | --- |
| CO[C@H]1CC[C@H](Cl)CC1 | 0.0 |
| CO[C@H]1CC[C@@H](Cl)CC1 | 0.7 |

### C13H23NOS (±0.7 kcal/mol)

| isomer | ΔH relative to the lowest isomer listed (kcal/mol) |
| --- | --- |
| CC(=O)[C@@H]1N[C@@H]2SCC[C@@H]2C[C@H]1C(C)(C)C | 0.0 |
| C1COCC[C@@H]2CC[C@@H]3CNCS[C@H]3[C@@H]2C1 | 13.5 |
| O[C@@H]1CCC[C@@H](NC[C@@]23CC[C@@H]2CCS3)C1 | 15.4 |
| C=C[C@@]1(C(=O)CS)CCCC[C@H](N(C)C)C1 | 32.1 |

### C7H14 (±0.17 kcal/mol)

| isomer | ΔH relative to the lowest isomer listed (kcal/mol) |
| --- | --- |
| C[C@@H]1CC[C@H](C)C1 | 0.0 |
| C[C@@H]1CC[C@@H](C)C1 | 0.3 |